Calculated heats of reaction (gas phase, 298.15 K, ±0.03 eV)

reaction: type, ΔH (eV), ΔG (eV)
COCC(C=O)OC(F)(F)F + CO ⇌ COCC(OC(F)(F)F)C(O)OC: addition of methanol to the carbonyl group, -0.591, -0.017
COCC(C=O)OC(F)(F)F + C ⇌ C=O + COCC(C)OC(F)(F)F: exchange of groups with methane, 0.243, 0.193
C=CC1CCCC1C(=O)O + Br ⇌ O=C(O)C1CCCC1CCBr: addition of hydrogen bromide to the C=C bond, -0.765, -0.279
C=CC1CCCC1C(=O)O + BrBr ⇌ O=C(O)C1CCCC1C(Br)CBr: addition of bromine to the C=C bond, -1.346, -0.821
COc1ccc(C[SiH2]c2ccc(C)cc2)cc1 + O[N+](=O)[O-] ⇌ COc1ccc(C[SiH2]c2ccc(C)c([N+](=O)[O-])c2)cc1 + O: nitration of the aromatic ring with nitric acid, -1.305, -1.175
COc1ccc(C[SiH2]c2ccc(C)cc2)cc1 + O[N+](=O)[O-] ⇌ COc1ccc(C[SiH2]c2ccc(C)cc2[N+](=O)[O-])cc1 + O: nitration of the aromatic ring with nitric acid, -1.450, -1.333